Bond dissociation enthalpies (computed, gas phase, 298.15 K, some bonds left out, from a machine-learned potential, ±0.03 eV)

FC(F)(F)Oc1csc2c(OC(F)(F)F)cncc12

bond  radicals formed                            bond dissociation enthalpy (eV)
C-F   [F] + F[C](F)Oc1csc2c(OC(F)(F)F)cncc12     5.522
C-O   F[C](F)F + [O]c1csc2c(OC(F)(F)F)cncc12     3.211
C-O   [O]C(F)(F)F + FC(F)(F)Oc1cncc2[c]csc12     4.792
C-O   FC(F)(F)Oc1csc2[c]cncc12 + [O]C(F)(F)F     4.741
C-O   [O]c1cncc2c(OC(F)(F)F)csc12 + F[C](F)F     3.330
C-F   F[C](F)Oc1cncc2c(OC(F)(F)F)csc12 + [F]     5.518
C-H   FC(F)(F)Oc1[c]sc2c(OC(F)(F)F)cncc12 + [H]  5.185
C-H   FC(F)(F)Oc1csc2c(OC(F)(F)F)[c]ncc12 + [H]  4.711
C-H   FC(F)(F)Oc1csc2c(OC(F)(F)F)cn[c]c12 + [H]  4.695

FC(F)(F)Oc1ncccc1C(F)(F)Cl

bond  radicals formed                     bond dissociation enthalpy (eV)
C-F   [F] + F[C](F)Oc1ncccc1C(F)(F)Cl     5.487
C-O   F[C](F)F + [O]c1ncccc1C(F)(F)Cl     3.771
C-O   [O]C(F)(F)F + FC(F)(Cl)c1[c]nccc1   4.678
C-C   FC(F)(F)Oc1[c]cccn1 + F[C](F)Cl     4.531
C-F   F[C](Cl)c1cccnc1OC(F)(F)F + [F]     4.724
C-Cl  F[C](F)c1cccnc1OC(F)(F)F + [Cl]     3.383
C-H   FC(F)(F)Oc1n[c]ccc1C(F)(F)Cl + [H]  4.746
C-H   FC(F)(F)Oc1nc[c]cc1C(F)(F)Cl + [H]  5.002
C-H   FC(F)(F)Oc1ncc[c]c1C(F)(F)Cl + [H]  4.964

FC(F)(F)Oc1ncnc2c1ncc1ccccc12

bond  radicals formed                        bond dissociation enthalpy (eV)
C-F   [F] + F[C](F)Oc1ncnc2c1ncc1ccccc12     5.481
C-O   F[C](F)F + [O]c1ncnc2c1ncc1ccccc12     3.900
C-O   [O]C(F)(F)F + [c]1ncnc2c1ncc1ccccc12   4.712
C-H   FC(F)(F)Oc1n[c]nc2c1ncc1ccccc12 + [H]  4.756
C-H   FC(F)(F)Oc1ncnc2c1n[c]c1ccccc12 + [H]  4.606
C-H   FC(F)(F)Oc1ncnc2c1ncc1[c]cccc12 + [H]  4.939
C-H   FC(F)(F)Oc1ncnc2c1ncc1c[c]ccc12 + [H]  4.907
C-H   FC(F)(F)Oc1ncnc2c1ncc1cc[c]cc12 + [H]  4.900
C-H   FC(F)(F)Oc1ncnc2c1ncc1ccc[c]c12 + [H]  4.994

FC(F)(F)Oc1nnccc1Cc1cccc2ccsc12

bond  radicals formed                           bond dissociation enthalpy (eV)
C-F   [F] + F[C](F)Oc1nnccc1Cc1cccc2ccsc12      5.478
C-O   F[C](F)F + [O]c1nnccc1Cc1cccc2ccsc12      3.762
C-O   [O]C(F)(F)F + [c]1nnccc1Cc1cccc2ccsc12    4.731
C-C   FC(F)(F)Oc1[c]ccnn1 + [CH2]c1cccc2ccsc12  4.056
C-C   [CH2]c1ccnnc1OC(F)(F)F + [c]1cccc2ccsc12  4.075
C-H   FC(F)(F)Oc1nn[c]cc1Cc1cccc2ccsc12 + [H]   4.768
C-H   FC(F)(F)Oc1nnc[c]c1Cc1cccc2ccsc12 + [H]   4.894
C-H   FC(F)(F)Oc1nnccc1[CH]c1cccc2ccsc12 + [H]  3.730
C-H   FC(F)(F)Oc1nnccc1Cc1[c]ccc2ccsc12 + [H]   4.910
C-H   FC(F)(F)Oc1nnccc1Cc1c[c]cc2ccsc12 + [H]   4.914
C-H   FC(F)(F)Oc1nnccc1Cc1cc[c]c2ccsc12 + [H]   4.916
C-H   FC(F)(F)Oc1nnccc1Cc1cccc2[c]csc12 + [H]   5.030
C-H   FC(F)(F)Oc1nnccc1Cc1cccc2c[c]sc12 + [H]   5.089

FC(F)(F)Oc1nnncc1OCC1CCOCN1

bond  radicals formed                        bond dissociation enthalpy (eV)
C-F   [F] + F[C](F)Oc1nnncc1OCC1CCOCN1       5.392
C-O   F[C](F)F + [O]c1nnncc1OCC1CCOCN1       3.636
C-O   [O]C(F)(F)F + [c]1nnncc1OCC1CCOCN1     4.516
C-O   FC(F)(F)Oc1[c]cnnn1 + [O]CC1CCOCN1     4.322
C-O   [O]c1cnnnc1OC(F)(F)F + [CH2]C1CCOCN1   3.138
C-C   [CH2]Oc1cnnnc1OC(F)(F)F + [CH]1CCOCN1  3.708
C-H   FC(F)(F)Oc1nnn[c]c1OCC1CCOCN1 + [H]    4.602
C-H   FC(F)(F)Oc1nnncc1O[CH]C1CCOCN1 + [H]   4.225
C-H   FC(F)(F)Oc1nnncc1OC[C]1CCOCN1 + [H]    3.938
C-H   FC(F)(F)Oc1nnncc1OCC1C[CH]OCN1 + [H]   4.082
C-H   FC(F)(F)Oc1nnncc1OCC1CCO[CH]N1 + [H]   4.010
N-H   FC(F)(F)Oc1nnncc1OCC1CCOC[N]1 + [H]    4.264

FC(F)(F)Oc1nnoc1C(F)(F)F

bond  radicals formed                  bond dissociation enthalpy (eV)
C-F   [F] + F[C](F)Oc1nnoc1C(F)(F)F    5.544
C-O   [O]C(F)(F)F + FC(F)(F)c1[c]nno1  4.896
C-F   F[C](F)c1onnc1OC(F)(F)F + [F]    5.041

FC(F)(F)Oc1nonc1Cl

bond  radicals formed            bond dissociation enthalpy (eV)
C-F   [F] + F[C](F)Oc1nonc1Cl    5.510
C-O   F[C](F)F + [O]c1nonc1Cl    3.513
C-O   [O]C(F)(F)F + Clc1[c]non1  4.853
C-Cl  FC(F)(F)Oc1[c]non1 + [Cl]  4.300

FC(F)(F)c1c[nH]nn1

bond  radicals formed             bond dissociation enthalpy (eV)
C-F   [F] + F[C](F)c1c[nH]nn1     5.280
C-C   F[C](F)F + [c]1c[nH]nn1     4.995
C-H   FC(F)(F)c1[c][nH]nn1 + [H]  5.327
N-H   FC(F)(F)C1=C[N]N=N1 + [H]   4.858